Computed effects of one substituent (gas phase, 298.15 K, ±2 kJ/mol)

**Bond dissociation enthalpy**

substituent: molecule, product, bond dissociation enthalpy (kJ/mol)
H: c1ccc2[nH]ccc2c1, [c]1ccc2cc[nH]c2c1 + [H], 472.4
formyl: O=Cc1cc2ccccc2[nH]1, O=Cc1cc2cc[c]cc2[nH]1 + [H], 472.6
methoxycarbonyl: COC(=O)c1cc2ccccc2[nH]1, COC(=O)c1cc2cc[c]cc2[nH]1 + [H], 472.5
cyclopropyl: c1ccc2[nH]c(C3CC3)cc2c1, [c]1ccc2cc(C3CC3)[nH]c2c1 + [H], 472.6
methoxy: COc1cc2ccccc2[nH]1, COc1cc2cc[c]cc2[nH]1 + [H], 473.0
bromo: Brc1cc2ccccc2[nH]1, Brc1cc2cc[c]cc2[nH]1 + [H], 473.1
benzyl: c1ccc(Cc2cc3ccccc3[nH]2)cc1, [c]1ccc2cc(Cc3ccccc3)[nH]c2c1 + [H], 472.5
trifluoromethyl: FC(F)(F)c1cc2ccccc2[nH]1, FC(F)(F)c1cc2cc[c]cc2[nH]1 + [H], 473.3

**Deprotonation enthalpy**

substituent: molecule, product, deprotonation enthalpy (kJ/mol)
H: CNC(=O)NC[N+](=O)[O-], CNC(=O)N[CH-][N+](=O)[O-], 1436.8
methylthio: CSCNC(=O)NC[N+](=O)[O-], CSCNC(=O)N[CH-][N+](=O)[O-], 1432.6
amino: NCNC(=O)NC[N+](=O)[O-], NCNC(=O)N[CH-][N+](=O)[O-], 1428.8
acetamido: CC(=O)NCNC(=O)NC[N+](=O)[O-], CC(=O)NCNC(=O)N[CH-][N+](=O)[O-], 1428.2
chloro: O=C(NCCl)NC[N+](=O)[O-], O=C(N[CH-][N+](=O)[O-])NCCl, 1411.7
methoxy: COCNC(=O)NC[N+](=O)[O-], COCNC(=O)N[CH-][N+](=O)[O-], 1435.2
cyclopropyl: O=C(NCC1CC1)NC[N+](=O)[O-], O=C(N[CH-][N+](=O)[O-])NCC1CC1, 1433.0
cyano: N#CCNC(=O)NC[N+](=O)[O-], N#CCNC(=O)N[CH-][N+](=O)[O-], 1402.7

**Proton affinity**

substituent: molecule, product, proton affinity (kJ/mol)
phenyl: CC(=O)Nc1ccnc(-c2ccccc2)n1, CC(=O)Nc1ccnc(-c2ccccc2)[nH+]1, 950.6
nitro: CC(=O)Nc1ccnc([N+](=O)[O-])n1, CC(=O)Nc1ccnc([N+](=O)[O-])[nH+]1, 874.8
carbamoyl: CC(=O)Nc1ccnc(C(N)=O)n1, CC(=O)Nc1ccnc(C(N)=O)[nH+]1, 941.7
benzyl: CC(=O)Nc1ccnc(Cc2ccccc2)n1, CC(=O)Nc1ccnc(Cc2ccccc2)[nH+]1, 959.6
tert-butyl: CC(=O)Nc1ccnc(C(C)(C)C)n1, CC(=O)Nc1ccnc(C(C)(C)C)[nH+]1, 957.2
isopropyl: CC(=O)Nc1ccnc(C(C)C)n1, CC(=O)Nc1ccnc(C(C)C)[nH+]1, 949.7
mercapto: CC(=O)Nc1ccnc(S)n1, CC(=O)Nc1ccnc(S)[nH+]1, 924.2
dimethylamino: CC(=O)Nc1ccnc(N(C)C)n1, CC(=O)Nc1ccnc(N(C)C)[nH+]1, 975.0